## Calculated isomers (gas phase, 298.15 K)

### C8H8O4 (±0.9 kJ/mol)

| isomer | relative enthalpy (kJ/mol) |
| --- | --- |
| C#C[C@H]1C(=O)OC[C@H]1OC(C)=O | 3.2 |
| C#C[C@H]1C(=O)OC[C@@H]1OC(C)=O | 0.0 |

### C5H8ClF (±1.4 kJ/mol)

| isomer | relative enthalpy (kJ/mol) |
| --- | --- |
| F[C@H](Cl)CC1CC1 | 34.7 |
| C=CCC[C@H](F)Cl | 9.3 |
| C=C(C)C[C@H](F)Cl | 0.0 |

### C16H14N2 (±1.2 kJ/mol)

| isomer | relative enthalpy (kJ/mol) |
| --- | --- |
| N#Cc1ccc(/C=C\Cc2ccc(N)cc2)cc1 | 8.3 |
| N#Cc1ccc(/C=C/Cc2ccc(N)cc2)cc1 | 0.0 |

### C13H21N3O3S2 (±1.3 kJ/mol)

| isomer | relative enthalpy (kJ/mol) |
| --- | --- |
| CS(=O)(=O)c1cc(O)cn1CN[C@H]1CNC[C@H]2CSC[C@H]21 | 13.2 |
| CS(=O)(=O)c1cc(O)cn1CN[C@H]1CNC[C@@H]2CSC[C@@H]21 | 11.4 |
| CS(=O)(=O)c1cc(O)cn1CN[C@H]1CNC[C@@H]2CSC[C@H]21 | 3.6 |
| CS(=O)(=O)c1cc(O)cn1CN[C@H]1CNC[C@H]2CSC[C@@H]21 | 0.0 |

### C7H9Cl (±1.5 kJ/mol)

| isomer | relative enthalpy (kJ/mol) |
| --- | --- |
| C#CCC/C=C/CCl | 96.4 |
| C=C(C)/C=C/C=C\Cl | 0.0 |

### C4H9BBrNO3 (±1.9 kJ/mol)

| isomer | relative enthalpy (kJ/mol) |
| --- | --- |
| CN(CB(O)O)C(=O)CBr | 60.3 |
| CN(CBr)C(=O)CB(O)O | 25.5 |
| CC(=O)NC[C@H](Br)B(O)O | 7.9 |
| NC(=O)CC[C@H](Br)B(O)O | 0.0 |

### C8H11NO2 (±2 kJ/mol)

| isomer | relative enthalpy (kJ/mol) |
| --- | --- |
| O=[N+]([O-])/C(=C/C1CC1)C1CC1 | 467.6 |
| C#CCCNC(=O)C[C@H]1CO1 | 240.7 |
| CC#C[C@H](NC1CC1)C(=O)O | 223.2 |
| C#CC/C=C/[C@H](O)NC(C)=O | 174.9 |
| CC#CCC(=O)/C=C(\O)CN | 169.8 |
| OCCc1ccc(NO)cc1 | 162.8 |
| COCC(=N)Cc1ccco1 | 151.4 |
| N#C[C@H](O)C(=O)CC1CCC1 | 133.6 |
| C#CCC[C@H](CC=O)C(N)=O | 124.4 |
| CCC(=O)NCc1ccco1 | 21.9 |
| C=CC[C@H](C#N)CCC(=O)O | 12.6 |
| CC(C)[C@H]1C[C@H](C#N)OC1=O | 0.0 |

### C10H16 (±0.8 kJ/mol)

| isomer | relative enthalpy (kJ/mol) |
| --- | --- |
| C(=C/C1CCC1)/C1CCC1 | 5.5 |
| C(=C\C1CCC1)/C1CCC1 | 0.0 |